Distorted molecules: calculated positions (Å) and forces (eV/Å, ±0.009); atoms in the order of the SMILES, hydrogens last

**O=C(/C=C/c1ccc(C(F)(F)F)cc1)C[SiH3]**

Energy above the relaxed shape: 7.018 eV

Positions:
O1 -2.446 2.747 -1.114
C2 -1.793 2.103 -1.943
C3 -0.757 0.948 -1.156
C4 -0.643 0.987 0.111
C5 0.271 0.214 0.992
C6 0.225 0.483 2.450
C7 1.015 -0.448 3.341
C8 1.950 -1.258 2.578
C9 2.952 -2.128 3.471
F10 4.041 -2.225 2.995
F11 2.802 -1.652 4.725
F12 2.535 -3.371 3.493
C13 2.041 -1.447 1.389
C14 1.033 -0.596 0.364
C15 -1.811 1.876 -3.381
Si16 -2.720 0.410 -3.873
H17 -0.181 0.287 -1.806
H18 -1.302 1.678 0.604
H19 -0.360 1.135 2.713
H20 1.026 -0.360 4.333
H21 2.620 -2.283 0.710
H22 1.087 -0.953 -0.642
H23 -2.203 2.733 -3.779
H24 -0.612 1.653 -3.745
H25 -2.312 -0.917 -3.300
H26 -2.752 0.259 -5.530
H27 -4.166 0.645 -3.375

Forces:
O1 0.834 -0.333 -3.166
C2 1.248 -3.083 5.848
C3 -1.335 1.610 -5.518
C4 -0.203 0.644 4.108
C5 -3.404 3.886 1.660
C6 8.277 -10.561 -2.038
C7 -1.815 3.421 -8.206
C8 0.691 -0.016 12.628
C9 -9.326 1.684 0.736
F10 8.496 1.137 -2.038
F11 1.660 -0.184 0.400
F12 -1.671 -2.310 0.781
C13 -1.399 -1.144 -16.213
C14 6.294 -6.360 2.766
C15 4.731 -0.490 0.265
Si16 -2.765 -1.926 -2.082
H17 -0.108 0.205 0.052
H18 -0.230 0.453 0.281
H19 -6.024 6.637 3.253
H20 0.044 0.222 3.580
H21 -0.958 2.266 2.504
H22 -0.274 0.476 -0.372
H23 -0.864 2.077 -1.878
H24 -3.277 0.983 0.952
H25 0.228 0.622 -0.143
H26 0.170 0.310 2.320
H27 0.978 -0.224 -0.477

Bond to hydrogen, length, relaxed length, force on H away from its neighbour:
C3–H17 1.091 1.081 -0.212
C4–H18 1.075 1.085 0.561
C6–H19 0.915 1.081 9.520
C7–H20 0.996 1.080 3.586
C13–H21 1.223 1.081 -3.393
C14–H22 1.069 1.080 0.177
C15–H23 1.023 1.089 2.802
C15–H24 1.273 1.092 -3.532
Si16–H25 1.502 1.477 -0.542
Si16–H26 1.664 1.474 -2.341
Si16–H27 1.547 1.472 -1.102

**C=C[C@H](N/C=C/CC)c1ccc([N+](=O)[O-])cc1**

Energy above the relaxed shape: 0.515 eV

Positions:
C1 2.137 -1.307 3.335
C2 0.943 -1.121 2.767
C3 0.731 -0.208 1.627
N4 -0.276 0.800 2.048
C5 -0.361 1.977 1.268
C6 0.073 2.202 0.070
C7 -0.164 3.452 -0.712
C8 -0.978 3.218 -1.926
C9 0.221 -0.989 0.415
C10 1.220 -1.554 -0.430
C11 0.778 -2.312 -1.520
C12 -0.576 -2.466 -1.780
N13 -0.988 -3.232 -2.912
O14 -2.223 -3.383 -3.104
O15 -0.174 -3.763 -3.591
C16 -1.523 -1.853 -0.981
C17 -1.109 -1.100 0.130
H18 3.001 -0.772 3.045
H19 2.292 -1.996 4.130
H20 0.086 -1.675 3.076
H21 1.645 0.265 1.331
H22 -0.224 0.964 3.025
H23 -0.991 2.720 1.772
H24 0.690 1.440 -0.450
H25 0.791 3.931 -1.012
H26 -0.686 4.171 -0.072
H27 -1.088 4.103 -2.555
H28 -0.509 2.488 -2.594
H29 -2.022 2.825 -1.724
H30 2.243 -1.452 -0.233
H31 1.489 -2.779 -2.138
H32 -2.561 -1.993 -1.192
H33 -1.826 -0.629 0.743

Forces:
C1 -0.831 -0.125 0.017
C2 1.117 -0.247 0.129
C3 -1.870 0.513 -0.146
N4 0.777 -0.398 -1.528
C5 -1.687 -0.277 3.162
C6 1.915 -0.377 -2.762
C7 0.387 0.740 0.953
C8 -1.627 -0.845 -1.606
C9 2.293 0.392 0.033
C10 -3.187 -0.565 -0.362
C11 0.382 0.620 0.882
C12 0.180 1.003 0.920
N13 -3.524 -0.523 0.209
O14 1.242 0.586 0.445
O15 2.063 -0.775 -1.319
C16 0.159 0.131 0.487
C17 -0.277 -1.038 -1.224
H18 0.662 0.579 -0.490
H19 -0.128 -0.466 0.510
H20 -0.483 -0.354 0.287
H21 0.739 0.388 -0.056
H22 0.033 0.328 0.632
H23 0.290 -0.101 -0.216
H24 -0.471 0.429 0.342
H25 -0.368 -0.334 0.259
H26 0.153 0.018 0.019
H27 -0.047 0.188 0.246
H28 -0.004 -0.096 0.204
H29 1.198 0.456 0.016
H30 1.235 0.186 0.311
H31 0.619 -0.490 -0.764
H32 -0.355 0.025 -0.157
H33 -0.588 0.430 0.567

Bond to hydrogen, length, relaxed length, force on H away from its neighbour:
C1–H18 1.057 1.081 0.969
C1–H19 1.063 1.081 0.665
C2–H20 1.066 1.085 0.655
C3–H21 1.071 1.099 0.818
N4–H22 0.992 1.008 0.678
C5–H23 1.097 1.083 -0.334
C6–H24 1.110 1.084 -0.717
C7–H25 1.110 1.093 -0.531
C7–H26 1.095 1.091 -0.050
C8–H27 1.091 1.089 0.015
C8–H28 1.095 1.090 -0.062
C8–H29 1.134 1.088 -1.258
C10–H30 1.047 1.082 1.284
C11–H31 1.051 1.080 1.085
C16–H32 1.068 1.078 0.373
C17–H33 1.054 1.081 0.922